## Electron affinities of radicals (calculated, isolated molecules, 298.15 K, ±0.5 kcal/mol)

radical: anion, electron affinity (kcal/mol)
C=C[C](O)C(=O)OCC=O: C=C[C-](O)C(=O)OCC=O, 37.9
O=C1[CH]CC(S)N1: O=C1[CH-]CC(S)N1, 42.0
[O]N=Cc1ccc(F)cc1: [O-]N=Cc1ccc(F)cc1, 45.2
C=C[CH]C(=O)OC(C)CC#N: C=C[CH-]C(=O)OC(C)CC#N, 48.5
C=CC(O)C(=O)O[CH]C=O: C=CC(O)C(=O)O[CH-]C=O, 55.3
O=C1CCC([S])N1: O=C1CCC([S-])N1, 62.6
C=CC([O])C(=O)OCC=O: C=CC([O-])C(=O)OCC=O, 64.9
O=C1CCC(S)[N]1: O=C1CCC(S)[N-]1, 68.8